Computed positions (Å), relaxed molecules. Atoms in the order of the SMILES, hydrogens last

atom  x (Å)   y (Å)   z (Å)
C1    -3.143  -3.695  -2.021
S2    -3.478  -2.131  -1.190
O3    -3.628  -2.409  0.258
C4    -1.761  -1.493  -1.499
O5    -1.429  -1.301  -2.642
C6    -0.974  -1.242  -0.285
C7    0.250   -0.719  -0.405
C8    1.155   -0.403  0.741
O9    0.540   -0.855  1.933
C10   1.453   1.082   0.779
C11   0.428   1.986   1.066
C12   0.683   3.349   1.112
C13   1.972   3.789   0.857
F14   2.222   5.106   0.901
C15   3.007   2.924   0.567
C16   2.735   1.559   0.532
H17   -2.379  -4.230  -1.459
H18   -4.075  -4.253  -2.020
H19   -2.819  -3.481  -3.036
H20   -1.411  -1.499  0.669
H21   0.630   -0.482  -1.393
H22   2.100   -0.932  0.574
H23   1.053   -0.525  2.673
H24   -0.570  1.616   1.260
H25   -0.094  4.066   1.335
H26   3.997   3.312   0.380
H27   3.533   0.862   0.312

SMILES: C[S@@](=O)C(=O)/C=C/[C@H](O)c1ccc(F)cc1

atom  x (Å)   y (Å)   z (Å)
C1    -1.181  1.476   -0.839
C2    -0.112  1.339   -0.059
C3    0.310   0.065   0.606
Si4   -0.029  0.130   2.471
O5    -0.396  -1.087  0.139
C6    -0.006  -1.625  -1.044
C7    0.897   -1.130  -1.890
Br8   1.309   -2.067  -3.469
H9    -1.814  0.633   -1.076
H10   -1.437  2.436   -1.261
H11   0.510   2.198   0.168
H12   1.386   -0.089  0.458
H13   -1.485  0.203   2.684
H14   0.624   1.335   3.016
H15   0.529   -1.073  3.112
H16   -0.527  -2.550  -1.244
H17   1.420   -0.196  -1.774

SMILES: C=C[C@@H]([SiH3])O/C=C/Br

atom  x (Å)   y (Å)   z (Å)
C1    -4.345  -1.963  -0.308
C2    -3.280  -1.479  -0.613
C3    -2.041  -0.886  -0.994
C4    -0.853  -1.294  -0.529
C5    0.449   -0.662  -0.894
C6    1.111   -0.005  0.305
C7    0.455   1.254   0.913
C8    1.872   1.825   1.140
C9    2.392   0.830   0.080
H10   -5.275  -2.392  -0.035
H11   -2.090  -0.065  -1.700
H12   -0.827  -2.115  0.179
H13   1.124   -1.417  -1.306
H14   0.289   0.090   -1.671
H15   1.286   -0.745  1.089
H16   -0.197  1.130   1.774
H17   -0.078  1.814   0.144
H18   2.245   1.572   2.132
H19   2.029   2.885   0.962
H20   2.385   1.277   -0.916
H21   3.353   0.349   0.248

SMILES: C#C/C=C/CC1CCC1